Vibrations (computed, gas phase, harmonic)

**CC(=O)n1cncc1C#CCO[C@H]1CCC[C@@H]1C(C)(C)C, C17H24N2O2**

Frequencies (harmonic, cm-1): 13, 15, 29, 54, 63, 78, 97, 104, 138, 167, 174, 189, 208, 221, 229, 254, 263, 272, 292, 297, 307, 339, 358, 379, 389, 409, 428, 444, 487, 517, 521, 546, 556, 575, 631, 650, 658, 666, 668, 737, 827, 842, 870, 878, 909, 913, 937, 940, 950, 952, 961, 963, 979, 990, 1003, 1036, 1041, 1046, 1061, 1062, 1110, 1114, 1134, 1138, 1148, 1154, 1200, 1238, 1243, 1257, 1266, 1287, 1291, 1294, 1301, 1304, 1329, 1334, 1340, 1346, 1354, 1382, 1391, 1392, 1402, 1404, 1420, 1423, 1431, 1483, 1486, 1489, 1491, 1492, 1493, 1495, 1498, 1510, 1512, 1514, 1520, 1525, 1592, 1798, 2299, 3014, 3022, 3024, 3028, 3031, 3034, 3041, 3048, 3055, 3058, 3094, 3095, 3097, 3099, 3100, 3104, 3105, 3109, 3111, 3114, 3134, 3178, 3269, 3274
Zero-point energy: 1014 kJ/mol
Entropy at 298.15 K (vibrations below 60 cm^-1 counted as 60): 632.6 J/(mol K)
Rotational constants (GHz): 0.488, 0.186, 0.173

**C/C(C#N)=C/B(O)O, C4H6BNO2**

Frequencies (harmonic, cm-1): 64, 138, 144, 179, 210, 278, 325, 377, 504, 542, 585, 627, 628, 680, 758, 844, 901, 1027, 1051, 1062, 1074, 1157, 1310, 1388, 1421, 1447, 1487, 1498, 1667, 2262, 3046, 3115, 3148, 3152, 3826, 3854
Zero-point energy: 274 kJ/mol
Entropy at 298.15 K (vibrations below 60 cm^-1 counted as 60): 379.5 J/(mol K)
Rotational constants (GHz): 3.181, 1.463, 1.008

**C/C(C#N)=C\B(O)O, C4H6BNO2**

Frequencies (harmonic, cm-1): 32, 112, 133, 148, 224, 307, 318, 374, 517, 530, 552, 576, 583, 668, 792, 848, 902, 1010, 1024, 1046, 1071, 1180, 1324, 1404, 1420, 1443, 1493, 1499, 1668, 2268, 3049, 3110, 3129, 3190, 3848, 3895
Zero-point energy: 273 kJ/mol
Entropy at 298.15 K (vibrations below 60 cm^-1 counted as 60): 384.2 J/(mol K)
Rotational constants (GHz): 4.338, 1.091, 0.878

**C=C/C=C(/NC(C)=O)C(=O)O, C7H9NO3**

Frequencies (harmonic, cm-1): 38, 49, 71, 82, 121, 138, 204, 238, 304, 352, 364, 406, 418, 554, 585, 607, 629, 656, 689, 714, 805, 819, 935, 950, 960, 999, 1027, 1031, 1059, 1174, 1204, 1238, 1284, 1323, 1336, 1405, 1438, 1459, 1479, 1497, 1570, 1634, 1674, 1748, 1768, 3055, 3130, 3149, 3168, 3204, 3236, 3254, 3597, 3767
Zero-point energy: 410 kJ/mol
Entropy at 298.15 K (vibrations below 60 cm^-1 counted as 60): 452.6 J/(mol K)
Rotational constants (GHz): 1.345, 0.826, 0.514